Conformers, calculated (gas phase, atoms numbered as in the SMILES, hydrogens last, ±0.4 kJ/mol)

**CN(C)CC(=C=O)C#N**

conformer: shape | energy above the lowest (kJ/mol)
- 1: C1-N2-C4-C5 66°; N2-C4-C5-C6 -95° | 0.0
- 2: C1-N2-C4-C5 70°; N2-C4-C5-C6 -114° | 4.9

17
CN(C)CC(=C=O)C#N conformer 1, 0.0 kJ/mol
C -0.0586 -0.1930 -1.7721
N 0.7280 -0.5963 -0.6230
C 0.1330 -1.7382 0.0508
C 0.9987 0.5024 0.2679
C -0.2192 1.1048 0.9959
C -0.8355 2.1638 0.4933
O -1.3288 3.0925 0.0151
C -0.7076 0.5511 2.2074
N -1.0593 0.0632 3.1995
H -1.0737 0.1320 -1.5000
H 0.4414 0.6233 -2.2925
H -0.1478 -1.0329 -2.4579
H 0.1000 -2.5786 -0.6397
H -0.8883 -1.5416 0.4024
H 0.7431 -2.0175 0.9082
H 1.6883 0.1696 1.0426
H 1.4863 1.2954 -0.2978

17
CN(C)CC(=C=O)C#N conformer 2, 4.9 kJ/mol
C 1.2021 -0.9857 0.2881
N 0.0454 -0.2471 0.7603
C 0.3193 0.3508 2.0557
C -0.3512 0.7782 -0.1825
C -0.9333 0.1867 -1.4470
C -0.3017 0.3325 -2.6037
O 0.2751 0.4844 -3.5924
C -2.1503 -0.5470 -1.4293
N -3.1502 -1.1319 -1.3855
H 0.9803 -1.4594 -0.6658
H 2.0839 -0.3370 0.1629
H 1.4476 -1.7656 1.0052
H -0.5673 0.8678 2.4179
H 1.1535 1.0681 2.0180
H 0.5749 -0.4325 2.7659
H 0.4870 1.4404 -0.4563
H -1.1152 1.3968 0.2885

**CN(C)CC(=C=O)C(C)(C)C**

- 1: C1-N2-C4-C5 -170°; N2-C4-C5-C6 -118°; C4-C5-C8-C9 39° | 0.0
- 2: C1-N2-C4-C5 -164°; N2-C4-C5-C6 26°; C4-C5-C8-C9 69° | 4.5
- 3: C1-N2-C4-C5 65°; N2-C4-C5-C6 -69°; C4-C5-C8-C9 -179° | 11.7

**CN(C)CC(=C=O)C1CC1**

- 1: C1-N2-C4-C5 169°; N2-C4-C5-C6 117°; C4-C5-C8-C9 -150° | 0.0
- 2: C1-N2-C4-C5 -69°; N2-C4-C5-C6 111°; C4-C5-C8-C9 150° | 2.9
- 3: C1-N2-C4-C5 58°; N2-C4-C5-C6 94°; C4-C5-C8-C9 -70° | 4.5
- 4: C1-N2-C4-C5 -59°; N2-C4-C5-C6 -80°; C4-C5-C8-C9 143° | 8.1

**CN(C)CC(=C=O)CF**

- 1: C1-N2-C4-C5 -166°; N2-C4-C5-C6 -117°; C4-C5-C8-F9 73° | 0.0
- 2: C1-N2-C4-C5 -162°; N2-C4-C5-C6 25°; C4-C5-C8-F9 -69° | 4.4
- 3: C1-N2-C4-C5 -59°; N2-C4-C5-C6 -89°; C4-C5-C8-F9 72° | 5.8
- 4: C1-N2-C4-C5 170°; N2-C4-C5-C6 123°; C4-C5-C8-F9 -164° | 11.9

19
CN(C)CC(=C=O)CF conformer 1, 0.0 kJ/mol
C 1.7807 0.0537 -1.4436
N 0.6416 0.3863 -0.6061
C 0.9707 1.4960 0.2699
C 0.2263 -0.7806 0.1581
C -1.1387 -0.5871 0.7643
C -1.2985 -0.5696 2.0710
O -1.4308 -0.5367 3.2246
C -2.3287 -0.4666 -0.1202
F -2.6496 -1.7053 -0.6805
H 2.6561 -0.2597 -0.8538
H 1.5148 -0.7542 -2.1228
H 2.0624 0.9231 -2.0345
H 1.2306 2.3664 -0.3295
H 0.1130 1.7481 0.8897
H 1.8212 1.2619 0.9299
H 0.1790 -1.6281 -0.5276
H 0.9577 -1.0361 0.9414
H -2.1015 0.2030 -0.9478
H -3.2064 -0.1145 0.4175

19
CN(C)CC(=C=O)CF conformer 2, 4.4 kJ/mol
C 1.7877 1.5143 0.4737
N 0.9486 0.3293 0.4798
C 1.6728 -0.7952 -0.0904
C -0.2930 0.5717 -0.2351
C -1.3346 -0.4587 0.1164
C -1.2567 -1.0821 1.2783
O -1.1870 -1.6820 2.2682
C -2.5092 -0.7046 -0.7550
F -3.3899 0.3815 -0.7314
H 1.2596 2.3430 0.9408
H 2.0800 1.8136 -0.5443
H 2.6937 1.3173 1.0433
H 1.0400 -1.6797 -0.1032
H 2.0034 -0.5881 -1.1198
H 2.5496 -1.0080 0.5180
H -0.1497 0.5612 -1.3297
H -0.6493 1.5688 0.0278
H -3.0696 -1.5839 -0.4443
H -2.1964 -0.8183 -1.7930

19
CN(C)CC(=C=O)CF conformer 3, 5.8 kJ/mol
C 1.2183 -1.3743 0.1921
N -0.2194 -1.3584 0.0033
C -0.9048 -1.3563 1.2807
C -0.6630 -0.2725 -0.8518
C -0.3258 1.1457 -0.3962
C -1.1503 1.8043 0.3924
O -1.8791 2.3656 1.1013
C 0.8642 1.8639 -0.9293
F 0.6540 2.2474 -2.2565
H 1.5828 -0.5117 0.7696
H 1.7162 -1.3835 -0.7771
H 1.4983 -2.2789 0.7293
H -0.6601 -0.4760 1.8940
H -0.6238 -2.2459 1.8419
H -1.9823 -1.3781 1.1202
H -0.2093 -0.3997 -1.8355
H -1.7400 -0.3744 -0.9799
H 1.0853 2.7665 -0.3624
H 1.7391 1.2164 -0.9360

19
CN(C)CC(=C=O)CF conformer 4, 11.9 kJ/mol
C 1.0467 -0.4540 2.0135
N 0.4492 0.1536 0.8379
C 1.4340 0.9578 0.1359
C -0.1016 -0.8803 -0.0292
C -0.9414 -0.2845 -1.1221
C -0.6704 -0.5190 -2.3872
O -0.4270 -0.7597 -3.4985
C -2.0859 0.6075 -0.7446
F -2.9504 0.7596 -1.8163
H 1.8867 -1.1182 1.7574
H 0.2987 -1.0362 2.5491
H 1.4178 0.3250 2.6767
H 2.2939 0.3569 -0.1991
H 1.7980 1.7407 0.7981
H 0.9819 1.4228 -0.7376
H 0.6882 -1.5158 -0.4610
H -0.7309 -1.5222 0.5927
H -2.6385 0.1648 0.0853
H -1.7491 1.6010 -0.4510

**CN(C)CC(=C=O)c1cccs1**

- 1: C1-N2-C4-C5 70°; N2-C4-C5-C6 -114°; C4-C5-C8-C9 146° | 0.0
- 2: C1-N2-C4-C5 65°; N2-C4-C5-C6 -114°; C4-C5-C8-C9 -19° | 2.0
- 3: C1-N2-C4-C5 66°; N2-C4-C5-C6 -95°; C4-C5-C8-C9 -147° | 4.2
- 4: C1-N2-C4-C5 -176°; N2-C4-C5-C6 86°; C4-C5-C8-C9 147° | 8.2
- 5: C1-N2-C4-C5 -63°; N2-C4-C5-C6 -77°; C4-C5-C8-C9 3° | 10.1

**CN(C)CC(S)=C=O**

- 1: C1-N2-C4-C5 168°; N2-C4-C5-S6 -66°; C4-C5-S6-H17 74° | 0.0
- 2: C1-N2-C4-C5 -159°; N2-C4-C5-S6 -159°; C4-C5-S6-H17 -82° | 3.3
- 3: C1-N2-C4-C5 58°; N2-C4-C5-S6 -96°; C4-C5-S6-H17 86° | 3.8
- 4: C1-N2-C4-C5 58°; N2-C4-C5-S6 -90°; C4-C5-S6-H17 -89° | 4.0
- 5: C1-N2-C4-C5 -70°; N2-C4-C5-S6 -66°; C4-C5-S6-H17 -90° | 4.5

17
CN(C)CC(S)=C=O conformer 1, 0.0 kJ/mol
C 1.4469 0.4848 1.4245
N 0.2381 0.3429 0.6334
C 0.0777 1.4811 -0.2522
C 0.2738 -0.9050 -0.1126
C -1.0643 -1.2352 -0.7061
S -2.4610 -1.6300 0.2892
C -1.2838 -1.2350 -2.0071
O -1.4724 -1.2605 -3.1520
H 2.3538 0.5244 0.8009
H 1.5370 -0.3542 2.1120
H 1.3937 1.4032 2.0061
H -0.8468 1.3859 -0.8184
H 0.0267 2.3937 0.3384
H 0.9131 1.5740 -0.9645
H 1.0355 -0.8784 -0.9107
H 0.5492 -1.7001 0.5818
H -2.7172 -0.3917 0.7372

17
CN(C)CC(S)=C=O conformer 2, 3.3 kJ/mol
C -0.1242 -1.5907 -1.3199
N 0.0942 -0.7381 -0.1652
C -0.7374 -1.1755 0.9453
C -0.1576 0.6566 -0.4883
C 0.5367 1.5574 0.4990
S 0.0815 3.2294 0.7820
C 1.5482 1.1079 1.2233
O 2.4148 0.7399 1.8991
H -1.1615 -1.5450 -1.6849
H 0.5422 -1.2958 -2.1281
H 0.0959 -2.6222 -1.0512
H -0.4628 -2.1902 1.2264
H -0.5844 -0.5269 1.8051
H -1.8063 -1.1604 0.6851
H -1.2313 0.9021 -0.4902
H 0.2174 0.8491 -1.4958
H 0.7347 3.8023 -0.2418

17
CN(C)CC(S)=C=O conformer 3, 3.8 kJ/mol
C 0.2991 -1.5186 0.6980
N 0.5185 -0.8353 -0.5625
C 1.6943 0.0090 -0.4876
C -0.6488 -0.1011 -1.0125
C -1.2010 0.9601 -0.0689
S -2.5336 0.6767 1.0504
C -0.7837 2.2122 -0.0932
O -0.4192 3.3133 -0.1286
H -0.6095 -2.1161 0.6417
H 1.1406 -2.1802 0.8976
H 0.2078 -0.8232 1.5457
H 1.6031 0.7974 0.2755
H 2.5600 -0.6017 -0.2369
H 1.8735 0.4797 -1.4535
H -0.3982 0.3583 -1.9694
H -1.4585 -0.8107 -1.1851
H -1.8443 0.1803 2.0892

17
CN(C)CC(S)=C=O conformer 4, 4.0 kJ/mol
C -0.6765 -0.1086 -1.6500
N -0.9871 0.4937 -0.3664
C -0.3319 1.7797 -0.2291
C -0.6921 -0.3851 0.7490
C 0.7451 -0.8750 0.8759
S 1.3404 -2.3546 0.1206
C 1.6701 -0.1929 1.5242
O 2.4776 0.4085 2.1013
H 0.4024 -0.2546 -1.8029
H -1.1666 -1.0774 -1.7308
H -1.0461 0.5381 -2.4442
H -0.6535 2.4347 -1.0369
H -0.6146 2.2375 0.7182
H 0.7654 1.7059 -0.2698
H -1.3182 -1.2735 0.6619
H -0.9774 0.1357 1.6639
H 1.0631 -3.2123 1.1149